Isomers (calculated, isolated molecules, 298.15 K)

**C12H10F3NO (±3 kJ/mol)**

isomer	ΔH relative to the lowest isomer listed (kJ/mol)
FC(F)(F)Oc1ccc(Cc2ccccc2)[nH]1	0.0
COc1ccc(-c2ccc(C(F)(F)F)cc2)[nH]1	16.6
C=C[C@H]1NC(=O)[C@@H]1c1ccc(C(F)(F)F)cc1	44.5
C=C/C=C(/C(=O)C(F)(F)F)c1ccc(N)cc1	81.6
C#CCN(C=O)Cc1ccc(C(F)(F)F)cc1	136.7
C#CCC(=N)OCc1ccc(C(F)(F)F)cc1	161.2

**C11H14N4O5S3 (±1.4 kJ/mol)**

isomer	ΔH relative to the lowest isomer listed (kJ/mol)
CO[C@H](/N=C/c1nccs1)Oc1sc([C@H](O)S(N)(=O)=O)cc1N	0.0
CO[C@H](/N=C/c1nccs1)Oc1sc([C@@H](O)S(N)(=O)=O)cc1N	14.5
CO[C@H](/N=C\c1nccs1)Oc1sc([C@@H](O)S(N)(=O)=O)cc1N	40.1
CO[C@H](/N=C\c1nccs1)Oc1sc([C@H](O)S(N)(=O)=O)cc1N	42.0

**C7H9F3OS (±0.9 kJ/mol)**

isomer	ΔH relative to the lowest isomer listed (kJ/mol)
CS[C@H]1CC[C@H](C(F)(F)F)C1=O	0.0
CS[C@H]1CC[C@@H](C(F)(F)F)C1=O	0.6

**C9H9BrF6O4S (±1.3 kJ/mol)**

isomer	ΔH relative to the lowest isomer listed (kJ/mol)
O[C@H]1C[C@H]2[C@H](C(F)(F)F)[C@@H](O)O[C@]2(Br)[C@H](OC(F)(F)F)S1	0.0
O[C@H]1C[C@H]2[C@H](C(F)(F)F)[C@H](O)O[C@@]2(Br)[C@@H](OC(F)(F)F)S1	2.6
O[C@H]1C[C@H]2[C@@H](C(F)(F)F)[C@H](O)O[C@@]2(Br)[C@H](OC(F)(F)F)S1	10.2
O[C@H]1C[C@H]2[C@H](C(F)(F)F)[C@H](O)O[C@]2(Br)[C@@H](OC(F)(F)F)S1	21.4

**C5H7F3O2S (±0.9 kJ/mol)**

isomer	ΔH relative to the lowest isomer listed (kJ/mol)
C[S@](=O)C/C(O)=C\C(F)(F)F	0.0
C[S@](=O)C/C(O)=C/C(F)(F)F	9.7

**C6H8BrCl (±0.8 kJ/mol)**

isomer	ΔH relative to the lowest isomer listed (kJ/mol)
ClC/C=C/[C@H]1C[C@H]1Br	0.0
ClC/C=C/[C@H]1C[C@@H]1Br	0.1
ClC/C=C\[C@H]1C[C@@H]1Br	3.5
ClC/C=C\[C@H]1C[C@H]1Br	7.9

**C6H13NO4S2 (±2 kJ/mol)**

isomer	ΔH relative to the lowest isomer listed (kJ/mol)
NS(=O)(=O)CS(=O)(=O)C1CCCC1	0.0
CS(=O)(=O)[C@H]1CCN(S(C)(=O)=O)C1	24.7
CN(CS(C)(=O)=O)C(=O)C[S@](C)=O	50.1
NS(=O)(=O)CCO[C@H]1COC[C@@H]1S	66.4
CN(/C=C/S(C)(=O)=O)CS(C)(=O)=O	103.5
CS(=O)(=O)CNS(=O)(=O)CC1CC1	103.9
CS(=O)(=O)CS(=O)(=O)NCC1CC1	108.9
CO/C(CS(C)(=O)=O)=N/C[S@](C)=O	122.5

**C12H14N6O4 (±1.3 kJ/mol)**

isomer	ΔH relative to the lowest isomer listed (kJ/mol)
COC(=O)CN(C)c1nnn(/C(=N/O)Oc2ccccc2)n1	0.0
COC(=O)CN(C)c1nnn(/C(=N\O)Oc2ccccc2)n1	12.2